Cube of single atoms of Be and O, Be17O2, calculated

Start (Å):
Be -0.06 -0.10 0.05
Be 1.57 0.05 0.03
Be 3.20 -0.14 0.12
Be 3.41 1.51 0.01
Be 3.37 3.00 0.03
Be 2.14 3.46 0.05
Be 0.46 3.45 -0.08
Be -0.06 2.18 -0.08
Be 0.05 -0.07 2.50
Be 2.35 0.06 3.38
Be 3.37 0.49 3.31
Be 3.33 2.12 3.35
Be 2.92 3.32 3.40
Be 1.25 3.40 3.37
Be 0.00 3.25 3.46
Be -0.00 1.59 3.39
O 3.35 -0.01 1.72
Be 3.39 3.39 1.69
O -0.08 3.28 1.76

Relaxed: Be17O2
Energy released: 1161 kcal/mol, ±2%

---

Cube of single atoms of Cl, Na and O, Na6Cl6O7

Start (Å):
O (-0.14, -0.01, -0.08); Na (2.17, -0.06, 0.00); Cl (4.25, -0.02, -0.05); O (4.54, 1.91, 0.02); Na (4.51, 3.94, -0.08); Cl (2.82, 4.53, 0.06); O (0.73, 4.49, -0.10); Na (-0.05, 3.01, -0.02); Cl (0.07, -0.13, 3.27); O (2.98, 0.04, 4.55); Na (4.55, 0.73, 4.51); Cl (4.56, 2.72, 4.31); O (4.11, 4.41, 4.59); Na (1.93, 4.50, 4.54); Cl (-0.07, 4.26, 4.47); O (0.04, 2.05, 4.47); Na (4.52, -0.04, 2.25); Cl (4.59, 4.51, 2.24); O (-0.05, 4.46, 2.29)

Relaxed: Na6Cl6O7
Energy released: 542 kcal/mol, ±2%

Heated to 2200 K, 1.5 ps at each temperature: Na6Cl5O5, ClO and O

---

Ladder of single atoms of Al and O, Al6O10

Start (Å):
O 0.06 0.02 -0.01
O 0.01 1.66 -0.03
O 0.02 3.24 0.02
O -0.11 4.88 -0.14
O -0.03 8.04 -0.10
O 0.09 9.75 0.11
Al 3.43 0.05 -0.05
O 3.42 1.61 -0.06
O 3.48 3.22 -0.04
Al 3.36 4.95 0.01
O 3.39 6.39 0.06
Al 3.46 8.25 0.05
O 3.46 9.63 -0.05
Al 1.73 1.82 0.10
Al 1.66 5.14 -0.01
Al 1.64 8.25 0.03

Relaxed: Al6O10
Energy released: 32.5 eV, ±2%

---

Spring of single atoms of N, N24

Start (Å):
N (1.86, 1.39, 0.26); N (0.53, 2.26, 0.53); N (-0.71, 2.11, 1.00); N (-1.87, 1.21, 1.25); N (-2.31, -0.26, 1.63); N (-1.70, -1.49, 1.77); N (-0.42, -2.28, 2.13); N (0.91, -2.04, 2.43); N (1.98, -0.95, 2.46); N (2.21, 0.45, 3.17); N (1.55, 1.65, 3.45); N (0.23, 2.21, 3.64); N (-1.24, 1.90, 4.01); N (-2.21, 0.88, 4.32); N (-2.18, -0.52, 4.64); N (-1.40, -1.78, 4.92); N (0.10, -2.27, 5.26); N (1.29, -1.73, 5.49); N (2.11, -0.61, 5.73); N (2.15, 0.66, 6.15); N (1.19, 1.87, 6.49); N (-0.11, 2.18, 6.76); N (-1.61, 1.70, 7.10); N (-2.28, 0.47, 7.44)

Relaxed: N10 and 7 N2 (nitrogen)
Energy released: 4839 kJ/mol, ±2%

Relaxed positions (Å):
N (1.94, 1.94, -0.37); N (1.64, 0.94, -0.06); N (-0.86, 3.29, 1.22); N (-1.94, 3.28, 1.01); N (-2.91, 0.07, 0.04); N (-3.03, -0.64, 0.86); N (0.03, -1.84, 0.96); N (0.77, -1.49, 1.74); N (1.79, -1.32, 2.48); N (1.62, -0.77, 3.73); N (0.63, -0.07, 4.06); N (-0.21, 0.34, 3.01); N (-1.36, 0.71, 3.34); N (-1.90, 0.54, 4.60); N (-1.43, -0.38, 5.34); N (-1.26, -1.18, 6.12); N (1.62, -2.67, 6.34); N (2.07, -2.03, 7.11); N (3.77, 1.32, 5.08); N (3.98, 0.79, 6.02); N (0.84, 2.46, 6.82); N (0.03, 1.77, 7.09); N (-4.25, 1.23, 8.05); N (-3.53, 0.71, 7.41)

Heated to 2200 K, 1.5 ps at each temperature: 2 N3 and 9 N2